**Computed proton affinities (gas phase, 298.15 K, machine-learned potential, ±0.5 kcal/mol)**

**CC(=S)OCC1CO1**

| ion formed | atom | proton affinity (kcal/mol) |
| --- | --- | --- |
| CC(=[SH+])OCC1CO1 | S | 205.4 |
| CC(=S)[OH+]CC1CO1 | O | 181.9 |

**CC(=S)OCCC#N**

| ion formed | atom | proton affinity (kcal/mol) |
| --- | --- | --- |
| CC(=[SH+])OCCC#N | S | 199.3 |
| CC(=S)OCCC#[NH+] | N | 189.0 |
| CC(=S)[OH+]CCC#N | O | 172.0 |